Calculated geometry (isolated molecules, Å, at the energy minimum)

33
C9H14F3N3O2SSi
O -2.950 2.652 -0.198
F 4.445 -2.864 -1.853
H -1.599 1.883 2.035
C -1.488 -1.067 2.436
H -2.671 -1.656 -0.561
N 0.147 -0.386 -2.252
H -1.504 -2.152 2.326
H 0.051 1.818 1.368
S -1.518 2.631 -0.161
H -3.543 -0.268 0.103
C 2.751 -2.118 -0.400
N 2.361 -2.003 0.867
H 2.459 -1.727 -2.490
C 2.069 -1.615 -1.489
C 4.054 -2.865 -0.571
F 3.936 -4.137 -0.193
H -0.378 0.450 -2.028
H -2.528 -0.068 -1.318
H -0.698 -0.823 3.144
C -2.610 -0.584 -0.365
H 0.130 4.253 0.303
C 0.450 -0.894 0.111
C -0.955 4.254 0.243
H -1.293 4.897 -0.566
Si -1.194 -0.259 0.793
N 1.202 -1.403 1.101
C 0.880 -0.936 -1.240
H -2.449 -0.748 2.844
C -1.001 1.609 1.166
O -0.794 2.217 -1.342
F 5.033 -2.318 0.145
H -1.407 4.559 1.183
H 0.614 -0.332 -3.141

Structure: C[Si](C)(CS(C)(=O)=O)c1nnc(C(F)(F)F)cc1N